Calculated reaction thermochemistry (isolated molecules, 298.15 K, from a machine-learned potential, ±3 kJ/mol)

reaction: type | ΔH (kJ/mol) | ΔG (kJ/mol)
- NCOS(=O)(=O)O + chlorine, ClCl = NC(Cl)OS(=O)(=O)O + hydrogen chloride, Cl: chlorination of a saturated carbon | -111.8 | -107.9
- NCOS(=O)(=O)O + water, O = NCO + O=S(=O)(O)O: hydrolysis of the sulfonate or sulfate | 30.3 | 22.8
- O=C(O)CCOS(=O)(=O)O + chlorine, ClCl = O=C(O)CC(Cl)OS(=O)(=O)O + hydrogen chloride, Cl: chlorination of a saturated carbon | -107.4 | -105.4
- O=C(O)CCOS(=O)(=O)O + methane, C = CCCOS(=O)(=O)O + formic acid, O=CO: exchange of groups with methane | 48.3 | 32.0
- O=C(O)CCOS(=O)(=O)O + water, O = O=C(O)CCO + O=S(=O)(O)O: hydrolysis of the sulfonate or sulfate | 25.1 | 13.4
- O=C(O)CCOS(=O)(=O)O = CCOS(=O)(=O)O + carbon dioxide, O=C=O: loss of carbon dioxide | -20.4 | -73.8